## Computed tautomeric equilibria (isolated molecules, 298.15 K, ±0.4 kcal/mol)

tautomer A	tautomer B	ΔH (A to B) (kcal/mol)	ΔG (A to B) (kcal/mol)	B at equilibrium (%)
OC=CN=CCc1ccccc1	O=CCN=CCc1ccccc1	0.3	-0.7	76
CC(=O)CC(=O)C(C)C	CC(=O)C=C(O)C(C)C	-3.5	-3.2	>99
C=C(O)CC(O)=C(C)C	CC(=O)C=C(O)C(C)C	-24.9	-24.6	>99
CC(O)=CC(=O)C(C)C	CC(=O)C=C(O)C(C)C	0.1	-0.3	64
CC(=O)CC(O)=C(C)C	CC(=O)C=C(O)C(C)C	-12.4	-11.8	>99
CCC1=CCC(=S)N1	CCc1ccc(S)[nH]1	-2.6	-3.1	>99
CCC1=CCC(S)=N1	CCc1ccc(S)[nH]1	-10.1	-10.4	>99
[O-][N+](O)=C1CCCC(c2ccccc2)C1	O=[N+]([O-])C1CCCC(c2ccccc2)C1	-12.1	-11.8	>99
N#CC(N)=C(O)OCCc1ccccc1	N#CC(N)C(=O)OCCc1ccccc1	-17.5	-17.4	>99
N#CC(=N)C(O)OCCc1ccccc1	N#CC(N)C(=O)OCCc1ccccc1	-21.0	-20.3	>99